Bonds broken and formed, computed (gas phase, 298.15 K, bond dissociation enthalpies in kJ/mol, ±1.7 kJ/mol)

FC(F)C=S + [H][H] (hydrogen) → FCC=S + F (hydrogen fluoride)
Broken: C-F in FC(F)C=S 396, H-H in [H][H] (hydrogen) 435
Formed: C-H in FCC=S 319, F-H in F (hydrogen fluoride) 570
ΔH = 831 - 889 = -58 kJ/mol

O=[N+]([O-])C=S + Br (hydrogen bromide) → S=CBr + O=[NH+][O-]
Broken: C-N in O=[N+]([O-])C=S 202, Br-H in Br (hydrogen bromide) 365
Formed: C-Br in S=CBr 271, N-H in O=[NH+][O-] 294
ΔH = 567 - 565 = 2 kJ/mol